## Proton affinities of CS(=O)(=O)CN=CCS, computed (gas phase, 298.15 K, from a machine-learned potential, ±2 kJ/mol)

ion formed	atom	proton affinity (kJ/mol)
CS(=O)(=O)C[NH+]=CCS	N	903.8